## Computed conformers (isolated molecules, atoms numbered as in the SMILES, hydrogens last, ±0.1 kcal/mol)

### N#Cc1ccccc1N(NC(=O)O)[C@@H](Cl)CCc1nnc[nH]1

| conformer | shape | ΔE (kcal/mol) |
| --- | --- | --- |
| 1 | C7-C8-N9-N10 -107°; C8-N9-N10-C11 -136°; N9-N10-C11-O12 8°; N10-C11-O13-H28 -178°; C8-N9-C14-Cl15 -79°; hydrogen bond N22-H···O12 1.88 Å | 0.00 |
| 2 | C7-C8-N9-N10 40°; C8-N9-N10-C11 117°; N9-N10-C11-O12 167°; N10-C11-O13-H28 -177°; C8-N9-C14-Cl15 73°; hydrogen bond N22-H···N1 2.12 Å | 0.46 |
| 3 | C7-C8-N9-N10 -148°; C8-N9-N10-C11 98°; N9-N10-C11-O12 5°; N10-C11-O13-H28 180°; C8-N9-C14-Cl15 81° | 1.77 |
| 4 | C7-C8-N9-N10 39°; C8-N9-N10-C11 124°; N9-N10-C11-O12 163°; N10-C11-O13-H28 5°; C8-N9-C14-Cl15 74° | 1.92 |
| 5 | C7-C8-N9-N10 82°; C8-N9-N10-C11 124°; N9-N10-C11-O12 -6°; N10-C11-O13-H28 179°; C8-N9-C14-Cl15 85°; hydrogen bond N22-H···O12 2.03 Å | 3.03 |

### C=CCCN(C)/C=C/O

| conformer | shape | ΔE (kcal/mol) |
| --- | --- | --- |
| 1 | C1-C2-C3-C4 115°; C2-C3-C4-N5 176°; C3-C4-N5-C6 66°; C4-N5-C7-C8 140°; C7-C8-O9-H22 1° | 0.00 |
| 2 | C1-C2-C3-C4 115°; C2-C3-C4-N5 179°; C3-C4-N5-C6 -67°; C4-N5-C7-C8 -140°; C7-C8-O9-H22 -1° | 0.08 |
| 3 | C1-C2-C3-C4 115°; C2-C3-C4-N5 176°; C3-C4-N5-C6 66°; C4-N5-C7-C8 141°; C7-C8-O9-H22 -165° | 0.56 |
| 4 | C1-C2-C3-C4 -1°; C2-C3-C4-N5 -178°; C3-C4-N5-C6 -66°; C4-N5-C7-C8 -141°; C7-C8-O9-H22 -1° | 0.64 |
| 5 | C1-C2-C3-C4 126°; C2-C3-C4-N5 -63°; C3-C4-N5-C6 -58°; C4-N5-C7-C8 -145°; C7-C8-O9-H22 0° | 1.24 |

### C=CCCN(C)/C=C\O

| conformer | shape | ΔE (kcal/mol) |
| --- | --- | --- |
| 1 | C1-C2-C3-C4 -3°; C2-C3-C4-N5 -68°; C3-C4-N5-C6 168°; C4-N5-C7-C8 107°; C7-C8-O9-H22 -1° | 0.00 |
| 2 | C1-C2-C3-C4 115°; C2-C3-C4-N5 177°; C3-C4-N5-C6 -170°; C4-N5-C7-C8 -119°; C7-C8-O9-H22 0° | 0.28 |
| 3 | C1-C2-C3-C4 -116°; C2-C3-C4-N5 -66°; C3-C4-N5-C6 171°; C4-N5-C7-C8 127°; C7-C8-O9-H22 0° | 0.44 |
| 4 | C1-C2-C3-C4 -2°; C2-C3-C4-N5 179°; C3-C4-N5-C6 -170°; C4-N5-C7-C8 -119°; C7-C8-O9-H22 0° | 0.63 |
| 5 | C1-C2-C3-C4 -122°; C2-C3-C4-N5 58°; C3-C4-N5-C6 71°; C4-N5-C7-C8 110°; C7-C8-O9-H22 2° | 0.65 |